Calculated vibrations (isolated molecules, harmonic):

**[N-]=[N+]=N/C=C\C(N)=O, C3H4N4O**

Harmonic vibrations (cm^-1): 44, 88, 133, 240, 253, 347, 355, 530, 540, 610, 616, 709, 731, 827, 865, 965, 1029, 1127, 1240, 1309, 1368, 1446, 1627, 1671, 1746, 2195, 3170, 3223, 3595, 3739
Zero-point energy: 217 kJ/mol
Entropy at 298.15 K (vibrations below 60 cm^-1 counted as 60): 370.5 J/(mol K)
Rotational constants (GHz): 7.673, 0.979, 0.868

**[N-]=[N+]=N/C=C/[C@H]1CO1, C4H5N3O**

Harmonic vibrations (cm^-1): 54, 109, 132, 212, 242, 376, 448, 488, 541, 672, 816, 846, 866, 950, 962, 1047, 1096, 1158, 1164, 1201, 1261, 1282, 1320, 1337, 1445, 1530, 1711, 2185, 3110, 3136, 3157, 3190, 3205
Zero-point energy: 247 kJ/mol
Entropy at 298.15 K (vibrations below 60 cm^-1 counted as 60): 365.6 J/(mol K)
Rotational constants (GHz): 13.669, 0.714, 0.710

**[N-]=[N+]=N/C=C\[C@H]1CO1, C4H5N3O**

Harmonic vibrations (cm^-1): 50, 91, 112, 230, 274, 345, 532, 556, 603, 685, 755, 843, 849, 943, 956, 991, 1099, 1156, 1164, 1186, 1246, 1279, 1316, 1366, 1464, 1528, 1703, 2187, 3109, 3170, 3174, 3203, 3206
Zero-point energy: 247 kJ/mol
Entropy at 298.15 K (vibrations below 60 cm^-1 counted as 60): 366.0 J/(mol K)
Rotational constants (GHz): 9.710, 0.825, 0.801